Distorted molecules: calculated positions (Å) and forces (kJ/mol/Å, ±0.9); atoms in the order of the SMILES, hydrogens last

CO/C=N\OC(=O)CC(=O)OC

Energy above the relaxed shape: 570.6 kJ/mol

atom x y z Fx Fy Fz
C1 0.132 3.667 -1.600 87.1 44.4 648.8
O2 -0.552 2.433 -1.021 293.3 -11.4 -234.7
C3 0.270 1.284 -1.264 32.5 696.0 -42.2
N4 -0.058 0.173 -0.982 -327.6 -528.4 93.9
O5 -1.601 0.142 -0.638 410.6 124.3 -69.7
C6 -1.797 -1.048 -0.179 -1242.1 404.9 290.4
O7 -3.107 -1.042 0.263 605.0 -111.1 -153.5
C8 -1.066 -2.144 -0.297 789.6 -731.2 -256.7
C9 0.451 -2.140 0.480 -1858.1 765.3 610.4
O10 1.356 -2.594 0.188 1415.5 -646.0 -409.5
O11 0.037 -1.494 1.841 154.1 -109.4 -448.0
C12 1.242 -1.336 2.548 -81.8 -60.9 182.8
H13 -0.420 4.533 -1.204 -72.2 -58.9 -95.1
H14 0.346 3.676 -2.605 24.9 -32.5 -203.1
H15 1.077 3.929 -0.868 -143.3 -128.2 -215.4
H16 1.301 1.354 -1.649 -47.5 65.4 25.5
H17 -0.507 -2.304 -1.376 -190.6 75.1 199.4
H18 -1.502 -3.169 -0.086 4.5 169.3 16.2
H19 2.035 -0.747 2.048 -43.9 -51.1 8.2
H20 1.519 -2.406 2.816 52.8 164.0 18.0
H21 0.781 -0.760 3.374 137.2 -39.5 34.2

COC(=O)CC(=O)O[C@@H](C)CCO

Energy above the relaxed shape: 610.6 kJ/mol

atom x y z Fx Fy Fz
C1 3.979 -2.115 1.238 -476.0 -154.6 52.5
O2 2.937 -1.394 0.439 127.9 269.5 43.4
C3 2.908 0.055 0.682 1078.5 -635.5 996.3
O4 3.645 0.504 1.682 -335.8 -169.4 -478.4
C5 2.085 0.724 -0.038 -881.4 -388.3 -527.8
C6 0.620 0.392 0.598 -293.9 -181.4 219.2
O7 0.214 -0.242 1.650 296.5 270.2 -426.6
O8 -0.283 0.897 -0.274 -30.3 -117.9 82.2
C9 -1.756 0.629 0.151 166.0 946.2 -467.1
C10 -2.033 1.895 1.007 -409.5 -868.5 605.5
C11 -2.535 0.699 -1.178 -172.7 38.9 130.3
C12 -2.301 -0.384 -2.176 -52.6 -76.3 452.7
O13 -2.798 -1.660 -1.357 343.9 -45.7 -547.3
H14 3.794 -3.201 0.993 66.5 130.2 -22.5
H15 4.929 -1.756 1.222 250.5 101.8 -102.2
H16 3.683 -2.035 2.278 -17.9 14.5 22.4
H17 1.957 0.442 -1.130 27.2 -43.4 130.7
H18 2.105 1.653 -0.104 79.3 803.7 35.5
H19 -1.828 -0.219 0.531 -35.8 -697.6 374.8
H20 -3.185 1.738 1.426 217.2 64.4 -152.4
H21 -1.962 2.735 0.568 85.0 566.6 -294.1
H22 -1.633 1.753 2.065 55.3 66.2 -166.0
H23 -2.362 1.669 -1.614 9.5 42.6 -28.0
H24 -3.640 0.668 -0.898 123.4 11.1 -19.7
H25 -1.303 -0.248 -2.476 182.9 -133.2 5.2
H26 -2.822 -0.198 -3.027 -221.0 -9.5 -219.8
H27 -2.369 -2.367 -2.067 -182.3 195.3 300.9

C=CC/C=C\[C@@H](O)Cl

Energy above the relaxed shape: 104.9 kJ/mol

atom x y z Fx Fy Fz
C1 -1.391 -1.151 0.948 -1.8 -4.3 -2.9
C2 -0.537 -0.437 1.682 3.7 2.9 2.6
C3 0.179 0.813 1.243 -10.7 -4.9 -1.7
C4 -0.227 1.338 -0.106 -24.0 45.4 10.5
C5 0.152 0.913 -1.315 -178.6 46.5 127.4
C6 0.908 -0.281 -1.537 597.4 220.1 -566.4
O7 1.550 -0.966 -0.603 -125.2 -108.5 177.0
Cl8 0.191 -1.270 -2.856 -68.3 -52.6 10.5
H9 -1.662 -0.858 -0.059 -1.2 0.4 1.3
H10 -1.845 -2.047 1.346 0.0 1.2 -0.9
H11 -0.302 -0.771 2.686 -0.6 -1.5 1.9
H12 1.252 0.619 1.270 0.5 1.0 0.2
H13 -0.009 1.589 1.988 1.2 -2.1 -1.5
H14 -0.931 2.161 -0.095 17.1 17.8 5.6
H15 -0.244 1.419 -2.187 15.6 -18.1 -2.6
H16 1.946 0.139 -2.205 -266.0 -73.7 142.4
H17 0.796 -1.285 -0.091 40.9 -69.7 96.4